**Enthalpies of homolysis (computed, gas phase, 298.15 K, ±0.5 kcal/mol)**

**Cc1cccc(C(C)(C)C)c1**

bond  radicals formed                enthalpy of homolysis (kcal/mol)
C-C   [CH3] + CC(C)(C)c1c[c]ccc1     102.8
C-C   Cc1c[c]ccc1 + C[C](C)C         98.0
C-C   C[C](C)c1cccc(C)c1 + [CH3]     75.8
C-H   [CH2]c1cccc(C(C)(C)C)c1 + [H]  89.3
C-H   Cc1[c]ccc(C(C)(C)C)c1 + [H]    112.8
C-H   Cc1c[c]cc(C(C)(C)C)c1 + [H]    112.2
C-H   Cc1cc[c]c(C(C)(C)C)c1 + [H]    111.6
C-H   [CH2]C(C)(C)c1cccc(C)c1 + [H]  102.4
C-H   Cc1[c]c(C(C)(C)C)ccc1 + [H]    111.1

**Cc1cccc(C)c1**

bond  radicals formed         enthalpy of homolysis (kcal/mol)
C-C   [CH3] + Cc1c[c]ccc1     102.9
C-H   [CH2]c1cccc(C)c1 + [H]  89.5
C-H   Cc1[c]ccc(C)c1 + [H]    112.8
C-H   Cc1c[c]cc(C)c1 + [H]    112.3
C-H   Cc1[c]c(C)ccc1 + [H]    112.3

**Cc1cccc(CCO)c1**

bond  radicals formed            enthalpy of homolysis (kcal/mol)
C-C   [CH3] + OCCc1c[c]ccc1      103.2
C-C   Cc1c[c]ccc1 + [CH2]CO      104.0
C-C   [CH2]c1cccc(C)c1 + [CH2]O  75.7
C-O   [CH2]Cc1cccc(C)c1 + [OH]   95.8
C-H   [CH2]c1cccc(CCO)c1 + [H]   89.5
C-H   Cc1[c]ccc(CCO)c1 + [H]     112.9
C-H   Cc1c[c]cc(CCO)c1 + [H]     112.4
C-H   Cc1cc[c]c(CCO)c1 + [H]     112.9
C-H   Cc1cccc([CH]CO)c1 + [H]    90.1
C-H   Cc1cccc(C[CH]O)c1 + [H]    95.4
O-H   Cc1cccc(CC[O])c1 + [H]     105.9
C-H   Cc1[c]c(CCO)ccc1 + [H]     112.5

**Cc1cccc(CCc2ccccc2)c1**

bond  radicals formed                   enthalpy of homolysis (kcal/mol)
C-C   [CH3] + [c]1cccc(CCc2ccccc2)c1    103.2
C-C   Cc1c[c]ccc1 + [CH2]Cc1ccccc1      104.1
C-C   [CH2]c1cccc(C)c1 + [CH2]c1ccccc1  66.4
C-C   [CH2]Cc1cccc(C)c1 + [c]1ccccc1    104.2
C-H   [CH2]c1cccc(CCc2ccccc2)c1 + [H]   89.5
C-H   Cc1[c]ccc(CCc2ccccc2)c1 + [H]     112.7
C-H   Cc1c[c]cc(CCc2ccccc2)c1 + [H]     112.3
C-H   Cc1cc[c]c(CCc2ccccc2)c1 + [H]     112.7
C-H   Cc1cccc([CH]Cc2ccccc2)c1 + [H]    89.3
C-H   Cc1cccc(C[CH]c2ccccc2)c1 + [H]    89.4
C-H   Cc1cccc(CCc2[c]cccc2)c1 + [H]     112.4
C-H   Cc1cccc(CCc2c[c]ccc2)c1 + [H]     112.4
C-H   Cc1cccc(CCc2cc[c]cc2)c1 + [H]     112.8
C-H   Cc1[c]c(CCc2ccccc2)ccc1 + [H]     112.5

**Cc1cccc(CN)c1**

bond  radicals formed           enthalpy of homolysis (kcal/mol)
C-C   [CH3] + NCc1c[c]ccc1      103.0
C-C   Cc1c[c]ccc1 + [CH2]N      94.9
C-N   [CH2]c1cccc(C)c1 + [NH2]  73.0
C-H   [CH2]c1cccc(CN)c1 + [H]   89.4
C-H   Cc1[c]ccc(CN)c1 + [H]     112.6
C-H   Cc1c[c]cc(CN)c1 + [H]     112.3
C-H   Cc1cc[c]c(CN)c1 + [H]     112.7
C-H   Cc1cccc([CH]N)c1 + [H]    80.2
N-H   Cc1cccc(C[NH])c1 + [H]    100.0
C-H   Cc1[c]c(CN)ccc1 + [H]     112.2

**Cc1cccc(C[SiH3])c1**

bond  radicals formed               enthalpy of homolysis (kcal/mol)
C-C   [CH3] + [SiH3]Cc1c[c]ccc1     103.1
C-C   Cc1c[c]ccc1 + [CH2][SiH3]     101.1
C-Si  [CH2]c1cccc(C)c1 + [SiH3]     75.1
C-H   [CH2]c1cccc(C[SiH3])c1 + [H]  89.6
C-H   Cc1[c]ccc(C[SiH3])c1 + [H]    112.9
C-H   Cc1c[c]cc(C[SiH3])c1 + [H]    112.4
C-H   Cc1cc[c]c(C[SiH3])c1 + [H]    112.9
C-H   Cc1cccc([CH][SiH3])c1 + [H]   88.1
Si-H  Cc1cccc(C[SiH2])c1 + [H]      92.8
C-H   Cc1[c]c(C[SiH3])ccc1 + [H]    112.5